Effects of one substituent (calculated, isolated molecules, 298.15 K, machine-learned potential, ±2 kJ/mol)

Bond dissociation enthalpy

substituent,molecule,product,bond dissociation enthalpy (kJ/mol)
hydroxymethyl,COCNC(=O)NCCO,COCNC(=O)[N]CCO + [H],425.4
methylthio,COCNC(=O)NCSC,COCNC(=O)[N]CSC + [H],428.4
isopropyl,COCNC(=O)NCC(C)C,COCNC(=O)[N]CC(C)C + [H],428.9
H,CNC(=O)NCOC,C[N]C(=O)NCOC + [H],429.3
phenyl,COCNC(=O)NCc1ccccc1,COCNC(=O)[N]Cc1ccccc1 + [H],430.2
ethyl,CCCNC(=O)NCOC,CCC[N]C(=O)NCOC + [H],431.2
cyclopropyl,COCNC(=O)NCC1CC1,COCNC(=O)[N]CC1CC1 + [H],431.4
mercapto,COCNC(=O)NCS,COCNC(=O)[N]CS + [H],431.5
vinyl,C=CCNC(=O)NCOC,C=CC[N]C(=O)NCOC + [H],431.5
carbamoyl,COCNC(=O)NCC(N)=O,COCNC(=O)[N]CC(N)=O + [H],431.9
tert-butyl,COCNC(=O)NCC(C)(C)C,COCNC(=O)[N]CC(C)(C)C + [H],432.7
methyl,CCNC(=O)NCOC,CC[N]C(=O)NCOC + [H],433.0
benzyl,COCNC(=O)NCCc1ccccc1,COCNC(=O)[N]CCc1ccccc1 + [H],433.2
ethynyl,C#CCNC(=O)NCOC,C#CC[N]C(=O)NCOC + [H],433.3
bromo,COCNC(=O)NCBr,COCNC(=O)[N]CBr + [H],435.3
acetyl,COCNC(=O)NCC(C)=O,COCNC(=O)[N]CC(C)=O + [H],435.6
methoxycarbonyl,COCNC(=O)NCC(=O)OC,COCNC(=O)[N]CC(=O)OC + [H],436.3
cyano,COCNC(=O)NCC#N,COCNC(=O)[N]CC#N + [H],437.1
trifluoromethyl,COCNC(=O)NCC(F)(F)F,COCNC(=O)[N]CC(F)(F)F + [H],437.4
amino,COCNC(=O)NCN,COCNC(=O)[N]CN + [H],438.0
methoxy,COCNC(=O)NCOC,COC[N]C(=O)NCOC + [H],438.6
hydroxy,COCNC(=O)NCO,COCNC(=O)[N]CO + [H],438.6
dimethylamino,COCNC(=O)NCN(C)C,COCNC(=O)[N]CN(C)C + [H],439.4
formyl,COCNC(=O)NCC=O,COCNC(=O)[N]CC=O + [H],439.6
aminomethyl,COCNC(=O)NCCN,COCNC(=O)[N]CCN + [H],440.8
chloro,COCNC(=O)NCCl,COCNC(=O)[N]CCl + [H],441.4
fluoro,COCNC(=O)NCF,COCNC(=O)[N]CF + [H],443.2
acetoxy,COCNC(=O)NCOC(C)=O,COCNC(=O)[N]COC(C)=O + [H],446.5
carboxy,COCNC(=O)NCC(=O)O,COCNC(=O)[N]CC(=O)O + [H],447.1
acetamido,COCNC(=O)NCNC(C)=O,COCNC(=O)[N]CNC(C)=O + [H],450.4
methylsulfonyl,COCNC(=O)NCS(C)(=O)=O,COCNC(=O)[N]CS(C)(=O)=O + [H],453.7
nitro,COCNC(=O)NC[N+](=O)[O-],COCNC(=O)[N]C[N+](=O)[O-] + [H],462.0

Deprotonation enthalpy

substituent,molecule,product,deprotonation enthalpy (kJ/mol)
nitro,O=C(C[N+](=O)[O-])NCS,O=C([CH-][N+](=O)[O-])NCS,1367.9
formyl,O=CCC(=O)NCS,O=C[CH-]C(=O)NCS,1389.3
carboxy,O=C(O)CC(=O)NCS,O=C(O)[CH-]C(=O)NCS,1401.3
acetyl,CC(=O)CC(=O)NCS,CC(=O)[CH-]C(=O)NCS,1403.0
cyano,N#CCC(=O)NCS,N#C[CH-]C(=O)NCS,1413.4
methylsulfonyl,CS(=O)(=O)CC(=O)NCS,CS(=O)(=O)[CH-]C(=O)NCS,1415.0
methoxycarbonyl,COC(=O)CC(=O)NCS,COC(=O)[CH-]C(=O)NCS,1429.3
carbamoyl,NC(=O)CC(=O)NCS,NC(=O)[CH-]C(=O)NCS,1434.0
dimethoxyphosphoryl,COP(=O)(CC(=O)NCS)OC,COP(=O)([CH-]C(=O)NCS)OC,1448.9
dihydroxyboryl,O=C(CB(O)O)NCS,O=C([CH-]B(O)O)NCS,1456.2
trifluoromethyl,O=C(CC(F)(F)F)NCS,O=C([CH-]C(F)(F)F)NCS,1459.7
dimethylphosphoryl,CP(C)(=O)CC(=O)NCS,CP(C)(=O)[CH-]C(=O)NCS,1462.9
ethynyl,C#CCC(=O)NCS,C#C[CH-]C(=O)NCS,1463.0
vinyl,C=CCC(=O)NCS,C=C[CH-]C(=O)NCS,1479.1
phenyl,O=C(Cc1ccccc1)NCS,O=C([CH-]c1ccccc1)NCS,1482.9
azido,[N-]=[N+]=NCC(=O)NCS,[N-]=[N+]=N[CH-]C(=O)NCS,1483.9
mercapto,O=C(CS)NCS,O=C([CH-]S)NCS,1486.8
methylthio,CSCC(=O)NCS,CS[CH-]C(=O)NCS,1490.8
acetamido,CC(=O)NCC(=O)NCS,CC(=O)N[CH-]C(=O)NCS,1498.9
bromo,O=C(CBr)NCS,O=C([CH-]Br)NCS,1499.7
chloro,O=C(CCl)NCS,O=C([CH-]Cl)NCS,1504.3
hydroxymethyl,O=C(CCO)NCS,O=C([CH-]CO)NCS,1510.8
acetoxy,CC(=O)OCC(=O)NCS,CC(=O)O[CH-]C(=O)NCS,1517.9
tert-butyl,CC(C)(C)CC(=O)NCS,CC(C)(C)[CH-]C(=O)NCS,1531.2
cyclopropyl,O=C(CC1CC1)NCS,O=C([CH-]C1CC1)NCS,1533.1
hydroxy,O=C(CO)NCS,O=C([CH-]O)NCS,1533.6
isopropyl,CC(C)CC(=O)NCS,CC(C)[CH-]C(=O)NCS,1535.4
aminomethyl,NCCC(=O)NCS,NC[CH-]C(=O)NCS,1536.4
benzyl,O=C(CCc1ccccc1)NCS,O=C([CH-]Cc1ccccc1)NCS,1536.6
ethyl,CCCC(=O)NCS,CC[CH-]C(=O)NCS,1539.0
fluoro,O=C(CF)NCS,O=C([CH-]F)NCS,1539.9
dimethylamino,CN(C)CC(=O)NCS,CN(C)[CH-]C(=O)NCS,1540.8
H,CC(=O)NCS,[CH2-]C(=O)NCS,1543.0
amino,NCC(=O)NCS,N[CH-]C(=O)NCS,1544.9
methoxy,COCC(=O)NCS,CO[CH-]C(=O)NCS,1547.0

substituent,molecule,product,deprotonation enthalpy (kJ/mol)
carboxy,CN(C)CNS(=O)(=O)CC(=O)O,CN(C)C[N-]S(=O)(=O)CC(=O)O,1380.3
nitro,CN(C)CNS(=O)(=O)C[N+](=O)[O-],CN(C)C[N-]S(=O)(=O)C[N+](=O)[O-],1393.7
cyano,CN(C)CNS(=O)(=O)CC#N,CN(C)C[N-]S(=O)(=O)CC#N,1395.9
formyl,CN(C)CNS(=O)(=O)CC=O,CN(C)C[N-]S(=O)(=O)CC=O,1401.6
carbamoyl,CN(C)CNS(=O)(=O)CC(N)=O,CN(C)C[N-]S(=O)(=O)CC(N)=O,1402.6
methylsulfonyl,CN(C)CNS(=O)(=O)CS(C)(=O)=O,CN(C)C[N-]S(=O)(=O)CS(C)(=O)=O,1404.2
acetamido,CC(=O)NCS(=O)(=O)NCN(C)C,CC(=O)NCS(=O)(=O)[N-]CN(C)C,1404.5
bromo,CN(C)CNS(=O)(=O)CBr,CN(C)C[N-]S(=O)(=O)CBr,1409.6
trifluoromethyl,CN(C)CNS(=O)(=O)CC(F)(F)F,CN(C)C[N-]S(=O)(=O)CC(F)(F)F,1410.5
acetyl,CC(=O)CS(=O)(=O)NCN(C)C,CC(=O)CS(=O)(=O)[N-]CN(C)C,1414.6
chloro,CN(C)CNS(=O)(=O)CCl,CN(C)C[N-]S(=O)(=O)CCl,1418.3
fluoro,CN(C)CNS(=O)(=O)CF,CN(C)C[N-]S(=O)(=O)CF,1419.0
hydroxy,CN(C)CNS(=O)(=O)CO,CN(C)C[N-]S(=O)(=O)CO,1420.2
acetoxy,CC(=O)OCS(=O)(=O)NCN(C)C,CC(=O)OCS(=O)(=O)[N-]CN(C)C,1423.0
hydroxymethyl,CN(C)CNS(=O)(=O)CCO,CN(C)C[N-]S(=O)(=O)CCO,1424.4
phenyl,CN(C)CNS(=O)(=O)Cc1ccccc1,CN(C)C[N-]S(=O)(=O)Cc1ccccc1,1424.6
methoxycarbonyl,COC(=O)CS(=O)(=O)NCN(C)C,COC(=O)CS(=O)(=O)[N-]CN(C)C,1425.6
methylthio,CSCS(=O)(=O)NCN(C)C,CSCS(=O)(=O)[N-]CN(C)C,1425.8
ethynyl,C#CCS(=O)(=O)NCN(C)C,C#CCS(=O)(=O)[N-]CN(C)C,1426.3
mercapto,CN(C)CNS(=O)(=O)CS,CN(C)C[N-]S(=O)(=O)CS,1426.4
benzyl,CN(C)CNS(=O)(=O)CCc1ccccc1,CN(C)C[N-]S(=O)(=O)CCc1ccccc1,1427.4
aminomethyl,CN(C)CNS(=O)(=O)CCN,CN(C)C[N-]S(=O)(=O)CCN,1427.9
amino,CN(C)CNS(=O)(=O)CN,CN(C)C[N-]S(=O)(=O)CN,1430.6
methoxy,COCS(=O)(=O)NCN(C)C,COCS(=O)(=O)[N-]CN(C)C,1431.1
vinyl,C=CCS(=O)(=O)NCN(C)C,C=CCS(=O)(=O)[N-]CN(C)C,1433.5
cyclopropyl,CN(C)CNS(=O)(=O)CC1CC1,CN(C)C[N-]S(=O)(=O)CC1CC1,1435.5
isopropyl,CC(C)CS(=O)(=O)NCN(C)C,CC(C)CS(=O)(=O)[N-]CN(C)C,1436.0
ethyl,CCCS(=O)(=O)NCN(C)C,CCCS(=O)(=O)[N-]CN(C)C,1438.2
tert-butyl,CN(C)CNS(=O)(=O)CC(C)(C)C,CN(C)C[N-]S(=O)(=O)CC(C)(C)C,1438.5
H,CN(C)CNS(C)(=O)=O,CN(C)C[N-]S(C)(=O)=O,1441.3
dimethylamino,CN(C)CNS(=O)(=O)CN(C)C,CN(C)C[N-]S(=O)(=O)CN(C)C,1444.6
methyl,CCS(=O)(=O)NCN(C)C,CCS(=O)(=O)[N-]CN(C)C,1444.7